# Conformers (calculated, isolated molecules, atoms numbered as in the SMILES, hydrogens last, from a machine-learned potential, ±0.1 kcal/mol)

## COc1ccc([C@@H]2C[N@]2CC#N)cc1

conformer  shape                                                   ΔE (kcal/mol)
1          C1-O2-C3-C4 -1°; C5-C6-C7-C8 150°; C8-N9-C10-C11 -157°  0.00
2          C1-O2-C3-C4 -179°; C5-C6-C7-C8 154°; C8-N9-C10-C11 83°  0.57
3          C1-O2-C3-C4 -180°; C5-C6-C7-C8 153°; C8-N9-C10-C11 -8°  0.95

## CC(C)(C)[C@@H](Cl)CCc1ccc(Cl)cc1

conformer  shape                                                                      ΔE (kcal/mol)
1          C1-C2-C5-Cl6 -65°; C2-C5-C7-C8 172°; C5-C7-C8-C9 -59°; C7-C8-C9-C10 103°   0.00
2          C1-C2-C5-Cl6 175°; C2-C5-C7-C8 172°; C5-C7-C8-C9 -175°; C7-C8-C9-C10 93°   1.11
3          C1-C2-C5-Cl6 -63°; C2-C5-C7-C8 173°; C5-C7-C8-C9 -170°; C7-C8-C9-C10 166°  2.43
4          C1-C2-C5-Cl6 -52°; C2-C5-C7-C8 -61°; C5-C7-C8-C9 -168°; C7-C8-C9-C10 90°   3.31

## C=CC[C@@H]1CC[C@@H](C(N)=O)C1=O

conformer  shape                                                                                                       ΔE (kcal/mol)
1          C1-C2-C3-C4 118°; C2-C3-C4-C5 -65°; C6-C7-C8-N9 169°; C7-C8-N9-H24 -173°; hydrogen bond N9-H···O12 2.08 Å   0.00
2          C1-C2-C3-C4 -117°; C2-C3-C4-C5 -62°; C6-C7-C8-N9 170°; C7-C8-N9-H24 -173°; hydrogen bond N9-H···O12 2.08 Å  0.40
3          C1-C2-C3-C4 103°; C2-C3-C4-C5 54°; C6-C7-C8-N9 169°; C7-C8-N9-H24 -21°; hydrogen bond N9-H···O12 2.07 Å     0.47
4          C1-C2-C3-C4 118°; C2-C3-C4-C5 -69°; C6-C7-C8-N9 175°; C7-C8-N9-H24 -18°; hydrogen bond N9-H···O12 2.21 Å    0.86
5          C1-C2-C3-C4 119°; C2-C3-C4-C5 -168°; C6-C7-C8-N9 172°; C7-C8-N9-H24 -173°; hydrogen bond N9-H···O12 2.10 Å  0.87

## C=CC[C@@H]1CC[C@H](C(N)=O)C1=O

conformer  shape                                                                                                      ΔE (kcal/mol)
1          C1-C2-C3-C4 117°; C2-C3-C4-C5 -66°; C6-C7-C8-N9 -174°; C7-C8-N9-H24 19°; hydrogen bond N9-H···O12 2.18 Å   0.00
2          C1-C2-C3-C4 -116°; C2-C3-C4-C5 59°; C6-C7-C8-N9 -173°; C7-C8-N9-H24 173°; hydrogen bond N9-H···O12 2.17 Å  0.16
3          C1-C2-C3-C4 -117°; C2-C3-C4-C5 -64°; C6-C7-C8-N9 -173°; C7-C8-N9-H24 19°; hydrogen bond N9-H···O12 2.17 Å  0.32
4          C1-C2-C3-C4 104°; C2-C3-C4-C5 55°; C6-C7-C8-N9 -175°; C7-C8-N9-H24 19°; hydrogen bond N9-H···O12 2.21 Å    0.39
5          C1-C2-C3-C4 118°; C2-C3-C4-C5 -68°; C6-C7-C8-N9 -171°; C7-C8-N9-H24 172°; hydrogen bond N9-H···O12 2.08 Å  0.50

## c1ccc2c(c1)C[C@@H]1CCNC[C@H]1C2

conformer  shape                                       ΔE (kcal/mol)
1          C7 on C8 equatorial; C14 on C13 equatorial  0.00
2          differs in other angles                     5.93
3          differs in other angles                     6.79

## N#C[C@@H](Cl)CC(F)F

conformer  shape                               ΔE (kcal/mol)
1          C2-C3-C5-C6 175°; C3-C5-C6-F7 -59°  0.00
2          C2-C3-C5-C6 61°; C3-C5-C6-F7 59°    0.30
3          C2-C3-C5-C6 74°; C3-C5-C6-F7 58°    1.76
4          C2-C3-C5-C6 -64°; C3-C5-C6-F7 66°   1.94
5          C2-C3-C5-C6 160°; C3-C5-C6-F7 64°   2.18